# Reaction enthalpies from bond strengths (computed, gas phase, 298.15 K, bond dissociation enthalpies in kJ/mol, ±1.9 kJ/mol)

Nc1nc(Cl)cs1 + N -> Nc1csc(N)n1 + Cl
Broken: C-Cl in Nc1nc(Cl)cs1 406, N-H in N 449
Formed: C-N in Nc1csc(N)n1 447, Cl-H in Cl 431
ΔH = 855 - 878 = -23 kJ/mol